Computed geometry (isolated molecules, Å, at the energy minimum):

**Nc1c(O[C@@H]2CO[C@H](C(=O)O)O2)cc([N+](=O)[O-])c2ccccc12, C14H12N2O7**

Rotational constants (GHz): 0.406, 0.242, 0.182

35
C14H12N2O7
C 0.217 0.326 -1.547
C 0.693 1.359 0.998
C 0.406 -3.270 1.342
H 0.630 -4.062 2.053
O 0.619 -1.751 3.108
O 1.117 1.020 3.240
C -0.964 3.194 0.568
O -0.441 -3.751 0.355
H -1.663 1.690 -2.927
O -1.098 -1.398 1.690
H 0.740 -0.856 -3.073
C -1.438 2.116 -1.960
N 0.997 1.849 2.336
H -0.733 -2.044 -0.792
C -0.159 -2.972 -0.798
H 2.025 -0.292 1.258
H -2.427 4.643 0.055
O 1.755 -1.418 -1.136
O 1.136 3.050 2.500
C 1.340 -2.688 -0.674
H -0.788 3.622 1.542
H -2.857 3.684 -2.198
C 1.076 -0.309 -0.669
H 1.961 -3.375 -1.244
N 0.001 -0.230 -2.793
C -1.881 3.770 -0.272
C -0.235 2.044 0.169
O 1.611 -2.868 0.698
H -0.257 0.413 -3.520
H 0.448 -0.831 3.372
C 1.329 0.211 0.603
C -0.479 1.497 -1.121
C -2.123 3.230 -1.549
H -0.405 -3.561 -1.675
C -0.153 -2.041 2.060

**Nc1c(S(N)(=O)=O)ccnc1CSC1CCCCC1, C12H19N3O2S2**

Rotational constants (GHz): 0.586, 0.168, 0.165

38
C12H19N3O2S2
H -0.660 2.231 -4.362
H -0.275 -3.213 -0.353
H 3.543 0.036 0.994
C -0.747 0.255 -1.672
H -1.760 -1.900 0.981
N -1.233 -1.869 1.844
H -0.746 -2.389 5.266
C 2.561 -0.354 1.224
C 0.738 -0.709 2.717
H 1.660 1.758 -3.638
H 0.004 3.631 -3.536
C -0.319 2.599 -3.390
C 2.010 -0.199 2.481
N 1.930 -1.001 0.237
H 0.850 -2.392 -1.447
C 0.092 -2.240 -0.684
H 1.245 -0.288 -2.294
H -1.163 2.992 -1.452
H 0.071 -0.153 -3.605
H 1.245 2.156 -1.981
H -0.406 0.638 -0.705
C -1.477 2.544 -2.400
H -2.320 3.131 -2.764
C 0.030 -1.344 1.688
O -1.335 -0.251 4.210
H 0.899 -2.181 5.593
S 0.061 -0.544 4.332
H 2.539 0.310 3.273
S -1.371 -1.428 -1.403
C 0.406 0.299 -2.666
N 0.149 -2.067 4.928
H -1.759 -1.461 2.602
C -1.921 1.105 -2.150
C 0.846 1.741 -2.911
O 0.936 0.297 5.080
H -2.728 1.073 -1.415
C 0.715 -1.491 0.456
H -2.311 0.677 -3.078

**Nc1c(S)c[nH]c1O, C4H6N2OS**

Rotational constants (GHz): 3.315, 1.284, 0.935

14
C4H6N2OS
H -2.170 -0.185 -1.757
C 0.890 -0.476 -0.714
C -1.030 0.373 0.070
H 2.654 -0.630 -0.170
H 1.095 1.508 1.686
C 0.360 0.168 0.369
C -1.267 -0.148 -1.177
N -0.080 -0.670 -1.646
N 1.147 0.516 1.497
O 2.148 -0.900 -0.946
H 0.065 -1.114 -2.532
S -2.194 1.244 1.049
H -2.450 0.274 1.938
H 0.833 0.041 2.332